Effects of one substituent (calculated, gas phase, 298.15 K, ±0.5 kcal/mol)

Bond dissociation enthalpy

{"substituent": "dihydroxyboryl", "molecule": "O=C(O)C(Nc1cccs1)B(O)O", "product": "O=C(O)[C](Nc1cccs1)B(O)O + [H]", "bond_dissociation_enthalpy_kcal_per_mol": 73.7}
{"substituent": "cyano", "molecule": "N#CC(Nc1cccs1)C(=O)O", "product": "N#C[C](Nc1cccs1)C(=O)O + [H]", "bond_dissociation_enthalpy_kcal_per_mol": 73.9}
{"substituent": "H", "molecule": "O=C(O)CNc1cccs1", "product": "O=C(O)[CH]Nc1cccs1 + [H]", "bond_dissociation_enthalpy_kcal_per_mol": 78.3}
{"substituent": "methylthio", "molecule": "CSC(Nc1cccs1)C(=O)O", "product": "CS[C](Nc1cccs1)C(=O)O + [H]", "bond_dissociation_enthalpy_kcal_per_mol": 78.6}
{"substituent": "carboxy", "molecule": "O=C(O)C(Nc1cccs1)C(=O)O", "product": "O=C(O)[C](Nc1cccs1)C(=O)O + [H]", "bond_dissociation_enthalpy_kcal_per_mol": 78.8}
{"substituent": "carbamoyl", "molecule": "NC(=O)C(Nc1cccs1)C(=O)O", "product": "NC(=O)[C](Nc1cccs1)C(=O)O + [H]", "bond_dissociation_enthalpy_kcal_per_mol": 79.4}

{"substituent": "dimethylamino", "molecule": "COC(=O)c1ccc(N(C)C)o1", "product": "COC(=O)c1[c]cc(N(C)C)o1 + [H]", "bond_dissociation_enthalpy_kcal_per_mol": 120.1}
{"substituent": "amino", "molecule": "COC(=O)c1ccc(N)o1", "product": "COC(=O)c1[c]cc(N)o1 + [H]", "bond_dissociation_enthalpy_kcal_per_mol": 120.2}
{"substituent": "aminomethyl", "molecule": "COC(=O)c1ccc(CN)o1", "product": "COC(=O)c1[c]cc(CN)o1 + [H]", "bond_dissociation_enthalpy_kcal_per_mol": 120.4}
{"substituent": "hydroxy", "molecule": "COC(=O)c1ccc(O)o1", "product": "COC(=O)c1[c]cc(O)o1 + [H]", "bond_dissociation_enthalpy_kcal_per_mol": 120.4}
{"substituent": "methoxy", "molecule": "COC(=O)c1ccc(OC)o1", "product": "COC(=O)c1[c]cc(OC)o1 + [H]", "bond_dissociation_enthalpy_kcal_per_mol": 120.5}
{"substituent": "acetamido", "molecule": "COC(=O)c1ccc(NC(C)=O)o1", "product": "COC(=O)c1[c]cc(NC(C)=O)o1 + [H]", "bond_dissociation_enthalpy_kcal_per_mol": 120.5}
{"substituent": "methyl", "molecule": "COC(=O)c1ccc(C)o1", "product": "COC(=O)c1[c]cc(C)o1 + [H]", "bond_dissociation_enthalpy_kcal_per_mol": 120.5}
{"substituent": "mercapto", "molecule": "COC(=O)c1ccc(S)o1", "product": "COC(=O)c1[c]cc(S)o1 + [H]", "bond_dissociation_enthalpy_kcal_per_mol": 120.5}
{"substituent": "H", "molecule": "COC(=O)c1ccco1", "product": "COC(=O)c1[c]cco1 + [H]", "bond_dissociation_enthalpy_kcal_per_mol": 120.8}
{"substituent": "chloro", "molecule": "COC(=O)c1ccc(Cl)o1", "product": "COC(=O)c1[c]cc(Cl)o1 + [H]", "bond_dissociation_enthalpy_kcal_per_mol": 121.0}
{"substituent": "trifluoromethyl", "molecule": "COC(=O)c1ccc(C(F)(F)F)o1", "product": "COC(=O)c1[c]cc(C(F)(F)F)o1 + [H]", "bond_dissociation_enthalpy_kcal_per_mol": 121.7}
{"substituent": "nitro", "molecule": "COC(=O)c1ccc([N+](=O)[O-])o1", "product": "COC(=O)c1[c]cc([N+](=O)[O-])o1 + [H]", "bond_dissociation_enthalpy_kcal_per_mol": 121.8}

Deprotonation enthalpy

{"substituent": "nitro", "molecule": "O=C(NCCO)OC[N+](=O)[O-]", "product": "O=C([N-]CCO)OC[N+](=O)[O-]", "deprotonation_enthalpy_kcal_per_mol": 340.2}
{"substituent": "carbamoyl", "molecule": "NC(=O)COC(=O)NCCO", "product": "NC(=O)COC(=O)[N-]CCO", "deprotonation_enthalpy_kcal_per_mol": 342.9}
{"substituent": "formyl", "molecule": "O=CCOC(=O)NCCO", "product": "O=CCOC(=O)[N-]CCO", "deprotonation_enthalpy_kcal_per_mol": 343.6}
{"substituent": "trifluoromethyl", "molecule": "O=C(NCCO)OCC(F)(F)F", "product": "O=C([N-]CCO)OCC(F)(F)F", "deprotonation_enthalpy_kcal_per_mol": 344.0}
{"substituent": "hydroxymethyl", "molecule": "O=C(NCCO)OCCO", "product": "O=C([N-]CCO)OCCO", "deprotonation_enthalpy_kcal_per_mol": 344.6}
{"substituent": "fluoro", "molecule": "O=C(NCCO)OCF", "product": "O=C([N-]CCO)OCF", "deprotonation_enthalpy_kcal_per_mol": 345.2}
{"substituent": "methylthio", "molecule": "CSCOC(=O)NCCO", "product": "CSCOC(=O)[N-]CCO", "deprotonation_enthalpy_kcal_per_mol": 347.7}
{"substituent": "ethynyl", "molecule": "C#CCOC(=O)NCCO", "product": "C#CCOC(=O)[N-]CCO", "deprotonation_enthalpy_kcal_per_mol": 348.5}
{"substituent": "methoxy", "molecule": "COCOC(=O)NCCO", "product": "COCOC(=O)[N-]CCO", "deprotonation_enthalpy_kcal_per_mol": 349.0}
{"substituent": "benzyl", "molecule": "O=C(NCCO)OCCc1ccccc1", "product": "O=C([N-]CCO)OCCc1ccccc1", "deprotonation_enthalpy_kcal_per_mol": 351.0}
{"substituent": "aminomethyl", "molecule": "NCCOC(=O)NCCO", "product": "NCCOC(=O)[N-]CCO", "deprotonation_enthalpy_kcal_per_mol": 351.2}
{"substituent": "cyclopropyl", "molecule": "O=C(NCCO)OCC1CC1", "product": "O=C([N-]CCO)OCC1CC1", "deprotonation_enthalpy_kcal_per_mol": 352.0}